## Electron affinities of radicals, computed (isolated molecules, 298.15 K, machine-learned potential, ±0.02 eV)

radical: anion; electron affinity (eV)
- [NH]Cc1cccc(C(=O)NCN)c1: [NH-]Cc1cccc(C(=O)NCN)c1; 1.382
- [NH]CNC(=O)c1cccc(CN)c1: [NH-]CNC(=O)c1cccc(CN)c1; 1.525
- NC[N]C(=O)c1cccc(CN)c1: NC[N-]C(=O)c1cccc(CN)c1; 3.042
- NC(=O)C=C[C](C=O)C(=O)O: NC(=O)C=C[C-](C=O)C(=O)O; 3.595
- NC(=O)C=CC(C=O)C([O])=O: NC(=O)C=CC(C=O)C(=O)[O-]; 4.288